Effects of one substituent (calculated, isolated molecules, 298.15 K, ±2 kJ/mol)

Bond dissociation enthalpy

| substituent | molecule | product | bond dissociation enthalpy (kJ/mol) |
| --- | --- | --- | --- |
| dimethylamino | COC(=O)CNc1cccc(N(C)C)c1 | COC(=O)C[N]c1cccc(N(C)C)c1 + [H] | 379.7 |
| acetamido | COC(=O)CNc1cccc(NC(C)=O)c1 | COC(=O)C[N]c1cccc(NC(C)=O)c1 + [H] | 383.8 |
| H | COC(=O)CNc1ccccc1 | COC(=O)C[N]c1ccccc1 + [H] | 384.3 |
| chloro | COC(=O)CNc1cccc(Cl)c1 | COC(=O)C[N]c1cccc(Cl)c1 + [H] | 385.2 |
| carbamoyl | COC(=O)CNc1cccc(C(N)=O)c1 | COC(=O)C[N]c1cccc(C(N)=O)c1 + [H] | 388.0 |
| methoxycarbonyl | COC(=O)CNc1cccc(C(=O)OC)c1 | COC(=O)C[N]c1cccc(C(=O)OC)c1 + [H] | 388.4 |
| nitro | COC(=O)CNc1cccc([N+](=O)[O-])c1 | COC(=O)C[N]c1cccc([N+](=O)[O-])c1 + [H] | 389.0 |
| cyano | COC(=O)CNc1cccc(C#N)c1 | COC(=O)C[N]c1cccc(C#N)c1 + [H] | 389.0 |

| substituent | molecule | product | bond dissociation enthalpy (kJ/mol) |
| --- | --- | --- | --- |
| tert-butyl | CC(C)(C)c1ccc(CO)nc1 | CC(C)(C)c1[c]nc(CO)cc1 + [H] | 447.0 |
| methoxy | COc1ccc(CO)nc1 | COc1[c]nc(CO)cc1 + [H] | 448.0 |
| vinyl | C=Cc1ccc(CO)nc1 | C=Cc1[c]nc(CO)cc1 + [H] | 450.8 |
| phenyl | OCc1ccc(-c2ccccc2)cn1 | OCc1ccc(-c2ccccc2)[c]n1 + [H] | 451.4 |
| H | 2-hydroxymethylpyridine (OCc1ccccn1) | OCc1ccc[c]n1 + [H] | 453.7 |
| carboxy | O=C(O)c1ccc(CO)nc1 | O=C(O)c1[c]nc(CO)cc1 + [H] | 458.0 |
| bromo | OCc1ccc(Br)cn1 | OCc1ccc(Br)[c]n1 + [H] | 458.9 |
| nitro | O=[N+]([O-])c1ccc(CO)nc1 | O=[N+]([O-])c1[c]nc(CO)cc1 + [H] | 461.2 |

Proton affinity

| substituent | molecule | product | proton affinity (kJ/mol) |
| --- | --- | --- | --- |
| bromo | NCC(Br)CF | [NH3+]CC(Br)CF | 909.1 |
| 4-(trifluoromethyl)phenyl | NCC(CF)c1ccc(C(F)(F)F)cc1 | [NH3+]CC(CF)c1ccc(C(F)(F)F)cc1 | 925.2 |
| H | NCCCF | [NH3+]CCCF | 926.6 |
| hydroxy | NCC(O)CF | [NH3+]CC(O)CF | 928.9 |
| methyl | CC(CN)CF | CC(C[NH3+])CF | 933.6 |
| amino | NCC(N)CF | NC(C[NH3+])CF | 939.7 |
| 4-aminophenyl | NCC(CF)c1ccc(N)cc1 | Nc1ccc(C(C[NH3+])CF)cc1 | 961.0 |